**Isomers (computed, isolated molecules, 298.15 K)**

**C18H21N3O (±0.3 kcal/mol)**

{"isomer": "c1ccc2c(/N=N/[C@]34CCCC[C@@H]3CCOC4)cncc2c1", "delta_h_relative_to_the_lowest_isomer_listed_kcal_per_mol": 0.0}
{"isomer": "c1ccc2c(/N=N/[C@]34CCCC[C@H]3CCOC4)cncc2c1", "delta_h_relative_to_the_lowest_isomer_listed_kcal_per_mol": 1.1}

**C10H11NO3 (±0.6 kcal/mol)**

{"isomer": "Nc1ccc(CC(=O)CC(=O)O)cc1", "delta_h_relative_to_the_lowest_isomer_listed_kcal_per_mol": 0.0}
{"isomer": "COc1ccc(C(=O)CC(N)=O)cc1", "delta_h_relative_to_the_lowest_isomer_listed_kcal_per_mol": 9.9}
{"isomer": "COC(=O)C/C(=N\\O)c1ccccc1", "delta_h_relative_to_the_lowest_isomer_listed_kcal_per_mol": 45.7}
{"isomer": "CC(=O)C/C(=N\\O)Oc1ccccc1", "delta_h_relative_to_the_lowest_isomer_listed_kcal_per_mol": 58.8}
{"isomer": "COc1ccc(/C(CC=O)=N/O)cc1", "delta_h_relative_to_the_lowest_isomer_listed_kcal_per_mol": 66.1}
{"isomer": "COc1ccc(C/C(C=O)=N\\O)cc1", "delta_h_relative_to_the_lowest_isomer_listed_kcal_per_mol": 66.4}
{"isomer": "CCC(=O)Cc1ccc([N+](=O)[O-])cc1", "delta_h_relative_to_the_lowest_isomer_listed_kcal_per_mol": 74.6}
{"isomer": "O/N=C(/C[C@H]1CO1)Oc1ccccc1", "delta_h_relative_to_the_lowest_isomer_listed_kcal_per_mol": 88.2}

**C8H14O2 (±0.2 kcal/mol)**

{"isomer": "CC(C)(C)CC(=O)/C=C\\O", "delta_h_relative_to_the_lowest_isomer_listed_kcal_per_mol": 0.0}
{"isomer": "CC(C)(C)CC(=O)/C=C/O", "delta_h_relative_to_the_lowest_isomer_listed_kcal_per_mol": 8.5}

**C10H14O3 (±0.6 kcal/mol)**

{"isomer": "COCC[C@H](O)Oc1ccccc1", "delta_h_relative_to_the_lowest_isomer_listed_kcal_per_mol": 0.0}
{"isomer": "C=CCC(=O)/C=C/[C@H](O)CC(C)=O", "delta_h_relative_to_the_lowest_isomer_listed_kcal_per_mol": 13.8}
{"isomer": "CC(=O)O/C=C\\[C@H](C=O)C1CCC1", "delta_h_relative_to_the_lowest_isomer_listed_kcal_per_mol": 16.5}